## Calculated bond dissociation enthalpy by substituent (gas phase, 298.15 K, ±0.6 kcal/mol)

substituent,molecule,product,bond dissociation enthalpy (kcal/mol)
aminomethyl,CN(C)c1cccc(C(=O)NCCN)c1,CN(C)c1cccc(C(=O)[N]CCN)c1 + [H],105.6
H,CNC(=O)c1cccc(N(C)C)c1,C[N]C(=O)c1cccc(N(C)C)c1 + [H],105.9
cyclopropyl,CN(C)c1cccc(C(=O)NCC2CC2)c1,CN(C)c1cccc(C(=O)[N]CC2CC2)c1 + [H],106.0
dimethylamino,CN(C)CNC(=O)c1cccc(N(C)C)c1,CN(C)C[N]C(=O)c1cccc(N(C)C)c1 + [H],106.1
methoxy,COCNC(=O)c1cccc(N(C)C)c1,COC[N]C(=O)c1cccc(N(C)C)c1 + [H],107.3
acetyl,CC(=O)CNC(=O)c1cccc(N(C)C)c1,CC(=O)C[N]C(=O)c1cccc(N(C)C)c1 + [H],108.0
methoxycarbonyl,COC(=O)CNC(=O)c1cccc(N(C)C)c1,COC(=O)C[N]C(=O)c1cccc(N(C)C)c1 + [H],108.8
nitro,CN(C)c1cccc(C(=O)NC[N+](=O)[O-])c1,CN(C)c1cccc(C(=O)[N]C[N+](=O)[O-])c1 + [H],109.8